Molecules relaxed and distorted: calculated positions (pm); atoms in the order of the SMILES, hydrogens last

CC(=O)CC[C@H](C=O)N(C)C:

1133 zJ higher:
{"atoms": ["C", "C", "O", "C", "C", "C", "C", "O", "N", "C", "C", "H", "H", "H", "H", "H", "H", "H", "H", "H", "H", "H", "H", "H", "H", "H"],
 "positions": [[175.3, 288.6, 143.6], [74.3, 188.3, 102.3], [2.1, 153.2, 168.9], [106.6, 149.6, -39.0], [-1.5, 34.5, -88.6], [5.8, -89.8, -13.5], [119.3, -165.6, -51.9], [198.4, -139.1, -138.4], [-95.9, -173.7, 5.7], [-169.5, -209.8, -154.3], [-209.9, -119.2, 75.6], [295.0, 248.2, 149.3], [198.5, 373.0, 77.8], [179.3, 326.0, 246.7], [107.8, 231.8, -101.5], [205.6, 98.9, -56.6], [-24.5, 31.7, -189.1], [-106.2, 76.1, -45.2], [29.2, -63.0, 95.8], [129.1, -280.9, -15.9], [-219.4, -112.0, -174.9], [-235.0, -281.3, -124.6], [-84.6, -239.4, -200.3], [-296.9, -212.8, 95.0], [-171.0, -118.0, 194.8], [-259.6, -46.2, 46.1]]}

Relaxed:
{"atoms": ["C", "C", "O", "C", "C", "C", "C", "O", "N", "C", "C", "H", "H", "H", "H", "H", "H", "H", "H", "H", "H", "H", "H", "H", "H", "H"],
 "positions": [[191.3, 292.7, 149.1], [85.7, 196.3, 101.7], [-7.0, 163.3, 172.7], [101.1, 144.4, -39.6], [-5.1, 43.3, -79.8], [10.2, -90.7, -7.9], [124.6, -173.2, -63.3], [204.5, -134.6, -145.4], [-107.1, -177.2, -5.2], [-162.8, -200.8, -137.4], [-209.5, -130.0, 86.5], [289.6, 245.8, 143.6], [193.9, 379.9, 83.7], [170.6, 323.5, 251.1], [98.5, 231.4, -105.8], [201.4, 102.7, -50.9], [0.5, 27.3, -187.5], [-103.4, 84.4, -56.7], [36.0, -72.0, 97.0], [129.7, -275.5, -22.0], [-210.7, -111.8, -180.4], [-237.6, -279.7, -130.8], [-84.6, -233.7, -205.9], [-287.7, -205.5, 93.7], [-166.2, -114.6, 185.1], [-255.9, -35.8, 54.4]]}

C=CCOC(=O)CP(C)C:

Relaxed:
{"atoms": ["C", "C", "C", "O", "C", "O", "C", "P", "C", "C", "H", "H", "H", "H", "H", "H", "H", "H", "H", "H", "H", "H", "H"],
 "positions": [[-303.2, -5.6, 11.7], [-221.1, -91.4, 71.6], [-145.2, -196.6, -2.4], [-3.0, -175.3, 9.8], [51.3, -92.9, -82.2], [-11.4, -43.0, -172.4], [196.4, -69.5, -54.8], [232.2, 92.0, 30.9], [95.3, 98.1, 153.0], [166.7, 210.4, -92.9], [-316.9, -7.4, -95.5], [-357.9, 68.6, 68.1], [-206.1, -87.4, 178.9], [-161.3, -294.9, 41.2], [-172.7, -197.5, -107.6], [236.7, -149.5, 6.8], [250.0, -66.5, -149.5], [-3.1, 91.6, 106.4], [106.0, 17.0, 225.0], [102.3, 192.5, 207.0], [232.1, 211.9, -180.1], [167.8, 309.9, -48.4], [65.6, 185.6, -124.8]]}

735 zJ higher:
{"atoms": ["C", "C", "C", "O", "C", "O", "C", "P", "C", "C", "H", "H", "H", "H", "H", "H", "H", "H", "H", "H", "H", "H", "H"],
 "positions": [[-307.6, -7.7, 9.4], [-227.3, -86.6, 87.9], [-134.7, -198.8, -1.4], [5.7, -167.1, 5.7], [44.5, -79.1, -79.8], [-17.2, -35.8, -170.2], [187.0, -61.7, -62.9], [252.7, 87.1, 32.5], [90.5, 100.2, 159.1], [155.7, 204.2, -95.4], [-315.5, -0.1, -89.1], [-359.3, 71.4, 72.6], [-191.5, -99.6, 194.6], [-156.1, -284.9, 48.7], [-173.0, -177.9, -113.8], [236.7, -155.2, -5.8], [255.3, -78.6, -137.3], [-11.8, 88.7, 103.4], [127.3, 41.8, 230.3], [106.4, 186.5, 213.6], [235.9, 214.6, -181.0], [173.6, 292.5, -48.8], [61.2, 170.0, -124.4]]}

CN(/C=C/OC(F)(F)F)C[N+](=O)[O-]:

Relaxed:
{"atoms": ["C", "N", "C", "C", "O", "C", "F", "F", "F", "C", "N", "O", "O", "H", "H", "H", "H", "H", "H", "H"],
 "positions": [[-41.5, -180.9, 178.0], [27.1, -65.1, 122.5], [-52.6, 36.9, 72.1], [-19.5, 121.6, -25.4], [-104.2, 230.2, -47.8], [-140.1, 248.4, -176.4], [-216.6, 355.6, -182.2], [-207.8, 145.0, -225.5], [-34.3, 267.3, -255.8], [154.3, -83.3, 67.4], [154.5, -142.3, -75.1], [54.0, -199.1, -113.4], [258.2, -129.0, -137.7], [-85.1, -244.1, 100.7], [-120.0, -146.2, 244.8], [29.6, -239.2, 236.2], [-147.7, 49.1, 121.8], [70.1, 119.5, -85.5], [208.5, 10.3, 56.9], [212.8, -154.7, 124.9]]}

1817 zJ higher:
{"atoms": ["C", "N", "C", "C", "O", "C", "F", "F", "F", "C", "N", "O", "O", "H", "H", "H", "H", "H", "H", "H"],
 "positions": [[-49.5, -170.9, 191.8], [32.7, -62.4, 115.9], [-55.8, 30.5, 74.6], [-14.6, 107.5, -13.3], [-123.4, 220.9, -37.0], [-140.3, 237.8, -178.0], [-218.9, 372.5, -178.5], [-182.9, 139.3, -221.1], [-47.3, 257.8, -278.7], [150.2, -98.9, 81.1], [154.7, -142.4, -84.9], [45.5, -191.5, -108.9], [266.8, -123.1, -143.5], [-90.3, -245.4, 100.1], [-107.1, -150.2, 238.3], [22.3, -242.8, 220.8], [-150.9, 61.9, 115.8], [67.2, 128.0, -90.5], [220.5, 21.1, 44.8], [200.8, -162.2, 118.1]]}

Nc1ccc([C@H]2C=CCC[C@@H]2CO)cc1:

Relaxed:
{"atoms": ["N", "C", "C", "C", "C", "C", "C", "C", "C", "C", "C", "C", "O", "C", "C", "H", "H", "H", "H", "H", "H", "H", "H", "H", "H", "H", "H", "H", "H", "H", "H", "H"],
 "positions": [[467.1, -113.0, -93.5], [330.3, -92.7, -74.2], [240.6, -104.5, -180.2], [103.9, -90.1, -158.6], [52.6, -62.8, -32.0], [-95.5, -42.7, -9.8], [-146.2, -134.0, 99.2], [-239.0, -99.0, 188.5], [-306.4, 34.9, 188.4], [-279.9, 110.8, 59.0], [-132.5, 103.7, 20.0], [-103.6, 196.7, -97.4], [32.8, 231.6, -112.7], [143.3, -52.0, 73.7], [279.7, -66.7, 53.5], [525.5, -67.7, -25.2], [498.9, -93.9, -187.1], [277.6, -125.8, -279.7], [35.9, -99.6, -242.5], [-145.8, -70.3, -103.4], [-102.5, -233.1, 103.4], [-268.1, -170.0, 264.9], [-271.1, 93.5, 273.9], [-413.7, 21.8, 203.4], [-310.7, 215.0, 69.6], [-340.1, 67.5, -21.5], [-72.2, 138.0, 104.8], [-155.7, 291.2, -81.7], [-143.4, 152.4, -189.6], [83.3, 150.6, -123.3], [106.5, -31.6, 173.4], [347.8, -58.2, 137.1]]}

746 zJ higher:
{"atoms": ["N", "C", "C", "C", "C", "C", "C", "C", "C", "C", "C", "C", "O", "C", "C", "H", "H", "H", "H", "H", "H", "H", "H", "H", "H", "H", "H", "H", "H", "H", "H", "H"],
 "positions": [[472.9, -115.2, -96.2], [324.9, -95.2, -58.3], [248.6, -94.4, -183.5], [104.0, -94.4, -160.5], [60.8, -65.0, -26.6], [-86.5, -40.0, -3.3], [-140.2, -138.6, 96.9], [-244.2, -102.4, 191.9], [-299.6, 24.9, 186.1], [-294.6, 110.0, 62.1], [-137.0, 102.4, 27.8], [-101.7, 188.5, -102.9], [29.7, 233.2, -104.6], [139.8, -55.9, 72.6], [276.4, -63.3, 55.7], [533.1, -67.9, -20.2], [497.0, -95.1, -193.8], [274.7, -125.1, -284.5], [52.1, -94.2, -250.8], [-144.7, -65.7, -100.6], [-103.4, -232.9, 105.0], [-271.6, -175.3, 261.4], [-271.7, 92.5, 272.8], [-410.3, 22.9, 199.6], [-307.8, 211.9, 64.0], [-343.3, 54.8, -27.1], [-74.8, 142.2, 90.7], [-137.5, 288.4, -90.9], [-145.2, 150.9, -196.2], [87.9, 149.7, -118.5], [109.5, -32.6, 173.4], [353.1, -54.4, 136.1]]}

CC(C)(C)[C@H](C=O)/C=C/Oc1ccccc1:

61 zJ higher:
{"atoms": ["C", "C", "C", "C", "C", "C", "O", "C", "C", "O", "C", "C", "C", "C", "C", "C", "H", "H", "H", "H", "H", "H", "H", "H", "H", "H", "H", "H", "H", "H", "H", "H", "H", "H"],
 "positions": [[240.7, 247.2, -83.1], [245.8, 98.1, -46.7], [387.3, 44.6, -79.7], [215.3, 75.5, 99.3], [144.2, 15.4, -131.2], [172.9, 26.9, -281.8], [228.3, -54.6, -350.1], [0.2, 46.1, -104.3], [-86.8, -45.3, -61.6], [-216.4, -9.1, -46.2], [-289.2, -77.5, 51.6], [-226.1, -126.0, 165.7], [-306.5, -188.8, 260.6], [-447.5, -201.7, 245.0], [-502.1, -148.6, 128.1], [-425.6, -83.1, 34.1], [134.5, 285.3, -64.5], [310.5, 299.0, -22.7], [261.0, 264.6, -189.9], [401.0, -59.7, -54.2], [458.7, 101.0, -15.2], [417.1, 54.6, -182.1], [218.5, -29.2, 124.4], [116.5, 114.4, 126.9], [286.0, 129.2, 158.2], [162.6, -92.1, -107.2], [129.4, 118.3, -328.8], [-32.9, 148.1, -126.5], [-61.6, -147.9, -41.8], [-120.8, -118.0, 177.4], [-256.1, -228.9, 353.2], [-503.2, -252.3, 321.7], [-607.9, -153.6, 114.4], [-472.5, -45.1, -59.0]]}

Relaxed:
{"atoms": ["C", "C", "C", "C", "C", "C", "O", "C", "C", "O", "C", "C", "C", "C", "C", "C", "H", "H", "H", "H", "H", "H", "H", "H", "H", "H", "H", "H", "H", "H", "H", "H", "H", "H"],
 "positions": [[238.5, 244.8, -82.8], [246.7, 95.9, -49.0], [388.0, 45.4, -78.0], [216.2, 76.1, 99.2], [145.3, 12.3, -132.4], [171.0, 27.5, -280.7], [229.4, -54.0, -348.0], [2.0, 46.8, -105.1], [-85.8, -43.4, -62.1], [-218.0, -12.3, -47.9], [-287.4, -77.3, 51.1], [-226.4, -128.0, 165.2], [-305.0, -190.4, 261.9], [-442.4, -200.9, 245.6], [-502.1, -148.2, 131.3], [-425.2, -86.6, 33.8], [139.2, 285.3, -63.2], [309.3, 300.2, -21.1], [263.9, 264.3, -187.1], [397.1, -60.6, -54.1], [460.2, 100.4, -17.3], [415.0, 58.4, -182.7], [219.2, -29.8, 125.7], [117.7, 114.8, 125.2], [290.5, 128.2, 159.7], [162.7, -93.0, -108.8], [131.4, 119.7, -326.9], [-32.7, 147.8, -123.9], [-59.5, -146.5, -41.1], [-120.0, -117.2, 179.8], [-257.7, -229.9, 350.7], [-502.6, -248.9, 321.2], [-609.1, -155.4, 117.8], [-469.5, -45.7, -55.9]]}

O=[N+]([O-])[C@H](Br)Cc1ccc(Cl)cc1:

Relaxed:
{"atoms": ["O", "N", "O", "C", "Br", "C", "C", "C", "C", "C", "Cl", "C", "C", "H", "H", "H", "H", "H", "H", "H"],
 "positions": [[195.1, 136.5, -180.5], [179.6, 169.2, -64.2], [139.1, 277.2, -24.8], [212.1, 67.1, 41.8], [404.2, 58.1, 55.7], [151.8, -67.4, 6.9], [1.3, -59.7, 4.4], [-71.5, -71.5, 122.7], [-209.9, -60.9, 122.8], [-275.8, -37.9, 2.7], [-448.2, -24.2, 1.7], [-205.6, -25.8, -116.4], [-67.1, -36.8, -114.9], [174.9, 109.2, 134.3], [185.4, -137.9, 82.9], [191.7, -99.3, -89.1], [-19.9, -90.3, 216.0], [-266.5, -70.7, 214.2], [-258.8, -8.1, -208.7], [-11.7, -27.0, -207.2]]}

48 zJ higher:
{"atoms": ["O", "N", "O", "C", "Br", "C", "C", "C", "C", "C", "Cl", "C", "C", "H", "H", "H", "H", "H", "H", "H"],
 "positions": [[199.0, 132.9, -179.0], [179.8, 166.9, -64.1], [135.7, 279.8, -24.9], [211.9, 66.9, 42.9], [403.0, 60.5, 54.4], [148.4, -67.2, 9.6], [-0.6, -61.8, 5.8], [-74.6, -74.0, 118.4], [-210.6, -58.6, 123.4], [-275.0, -37.5, 1.7], [-447.7, -25.6, 0.4], [-205.4, -23.9, -116.6], [-63.8, -33.7, -112.4], [172.2, 111.5, 134.0], [186.8, -138.7, 81.1], [189.1, -97.9, -86.7], [-23.6, -90.3, 217.2], [-269.8, -72.7, 210.8], [-258.4, -7.4, -210.2], [-14.1, -28.2, -207.6]]}